**Effects of one substituent, calculated (isolated molecules, 298.15 K, ±3 kJ/mol)**

Bond dissociation enthalpy:

{"substituent": "carboxy", "molecule": "O=C(O)c1cccc2ccc(F)cc12", "product": "O=C(O)c1cc[c]c2ccc(F)cc12 + [H]", "bond_dissociation_enthalpy_kj_per_mol": 473.1}
{"substituent": "methoxycarbonyl", "molecule": "COC(=O)c1cccc2ccc(F)cc12", "product": "COC(=O)c1cc[c]c2ccc(F)cc12 + [H]", "bond_dissociation_enthalpy_kj_per_mol": 473.1}
{"substituent": "H", "molecule": "Fc1ccc2ccccc2c1", "product": "Fc1ccc2[c]cccc2c1 + [H]", "bond_dissociation_enthalpy_kj_per_mol": 473.4}
{"substituent": "acetamido", "molecule": "CC(=O)Nc1cccc2ccc(F)cc12", "product": "CC(=O)Nc1cc[c]c2ccc(F)cc12 + [H]", "bond_dissociation_enthalpy_kj_per_mol": 476.2}
{"substituent": "methoxy", "molecule": "COc1cccc2ccc(F)cc12", "product": "COc1cc[c]c2ccc(F)cc12 + [H]", "bond_dissociation_enthalpy_kj_per_mol": 477.0}

Deprotonation enthalpy:

{"substituent": "4-pyridyl", "molecule": "Cc1ccc(NC(=O)Nc2ccncc2)cc1", "product": "Cc1ccc(NC(=O)[N-]c2ccncc2)cc1", "deprotonation_enthalpy_kj_per_mol": 1396.9}
{"substituent": "ethynyl", "molecule": "C#CNC(=O)Nc1ccc(C)cc1", "product": "C#C[N-]C(=O)Nc1ccc(C)cc1", "deprotonation_enthalpy_kj_per_mol": 1409.4}
{"substituent": "phenyl", "molecule": "Cc1ccc(NC(=O)Nc2ccccc2)cc1", "product": "Cc1ccc(NC(=O)[N-]c2ccccc2)cc1", "deprotonation_enthalpy_kj_per_mol": 1423.5}
{"substituent": "4-aminophenyl", "molecule": "Cc1ccc(NC(=O)Nc2ccc(N)cc2)cc1", "product": "Cc1ccc(NC(=O)[N-]c2ccc(N)cc2)cc1", "deprotonation_enthalpy_kj_per_mol": 1437.3}
{"substituent": "aminomethyl", "molecule": "Cc1ccc(NC(=O)NCN)cc1", "product": "Cc1ccc(NC(=O)[N-]CN)cc1", "deprotonation_enthalpy_kj_per_mol": 1461.5}

{"substituent": "acetyl", "molecule": "C#CCC(=O)OCC(C)=O", "product": "C#CCC(=O)O[CH-]C(C)=O", "deprotonation_enthalpy_kj_per_mol": 1482.4}
{"substituent": "methylsulfonyl", "molecule": "C#CCC(=O)OCS(C)(=O)=O", "product": "C#CCC(=O)O[CH-]S(C)(=O)=O", "deprotonation_enthalpy_kj_per_mol": 1505.5}
{"substituent": "carboxy", "molecule": "C#CCC(=O)OCC(=O)O", "product": "C#CCC(=O)O[CH-]C(=O)O", "deprotonation_enthalpy_kj_per_mol": 1507.3}
{"substituent": "methoxycarbonyl", "molecule": "C#CCC(=O)OCC(=O)OC", "product": "C#CCC(=O)O[CH-]C(=O)OC", "deprotonation_enthalpy_kj_per_mol": 1522.2}
{"substituent": "carbamoyl", "molecule": "C#CCC(=O)OCC(N)=O", "product": "C#CCC(=O)O[CH-]C(N)=O", "deprotonation_enthalpy_kj_per_mol": 1537.8}